Computed positions (Å), a molecule relaxed and distorted. Atoms in the order of the SMILES, hydrogens last

# COC(=O)C/N=C\CC#N

28.2 kcal/mol higher:
atom	x (Å)	y (Å)	z (Å)
C1	-3.160	-0.430	1.089
O2	-2.434	-0.140	-0.144
C3	-1.081	-0.295	-0.018
O4	-0.480	-0.878	0.973
C5	-0.408	0.033	-1.257
N6	0.848	-0.709	-1.513
C7	1.865	-0.510	-0.802
C8	2.088	0.597	0.292
C9	3.401	1.165	0.232
N10	4.463	1.651	0.091
H11	-2.699	0.157	1.953
H12	-4.161	-0.228	0.770
H13	-3.070	-1.439	1.258
H14	-1.013	-0.089	-2.043
H15	-0.198	1.119	-1.226
H16	2.816	-1.119	-1.105
H17	1.945	-0.008	1.286
H18	1.234	1.243	0.270

Relaxed:
atom	x (Å)	y (Å)	z (Å)
C1	-3.120	-0.451	1.077
O2	-2.382	-0.140	-0.113
C3	-1.067	-0.360	-0.024
O4	-0.518	-0.794	0.955
C5	-0.366	0.055	-1.301
N6	0.841	-0.711	-1.536
C7	1.876	-0.492	-0.838
C8	2.061	0.512	0.279
C9	3.383	1.134	0.206
N10	4.433	1.609	0.125
H11	-2.759	0.144	1.911
H12	-4.151	-0.212	0.850
H13	-3.012	-1.506	1.316
H14	-1.046	-0.089	-2.134
H15	-0.178	1.132	-1.219
H16	2.746	-1.107	-1.054
H17	1.965	-0.012	1.231
H18	1.299	1.288	0.266